Computed positions (pm), relaxed positions (pm), forces (nN, ±0.014) and work on the way back, half of force times distance (zJ), a distorted molecule. Atoms in the order of the SMILES, hydrogens last

C[C@@H](CCl)OC(=O)CC(C)(C)C:

atom x y z x0 y0 z0 Fx Fy Fz work
C1 -69.2 -340.8 -103.9 -69.9 -341.3 -105.2 -0.467 -1.375 -1.609 2
C2 -56.5 -199.6 -151.1 -57.5 -197.9 -152.9 0.558 1.181 -1.734 2
C3 -167.9 -161.3 -245.4 -167.9 -162.9 -249.6 2.162 -1.657 -3.602 9
Cl4 -146.0 -0.2 -321.6 -143.8 -1.9 -321.9 0.020 -0.450 0.476 0
O5 -68.7 -109.5 -42.8 -71.6 -108.5 -41.3 -0.788 0.533 0.983 2
C6 40.0 -84.0 30.2 40.9 -83.8 29.2 3.121 -2.142 -1.707 2
O7 150.0 -132.9 5.1 147.5 -133.2 2.6 -2.122 0.844 0.396 2
C8 14.7 7.8 139.8 15.3 12.2 142.0 0.014 3.160 2.449 10
C9 57.8 156.9 113.1 57.8 157.1 110.1 0.644 -0.416 -1.125 2
C10 -15.9 208.8 -12.5 -15.4 208.1 -13.8 1.320 -1.229 -1.251 2
C11 213.2 165.2 89.5 208.6 165.6 88.4 -3.889 2.198 0.864 9
C12 19.3 242.3 237.5 19.4 242.7 230.6 0.350 0.786 -6.493 23
H13 7.9 -359.2 -33.1 8.4 -362.9 -33.1 0.840 -0.459 1.069 1
H14 -166.6 -359.7 -60.9 -166.9 -357.4 -58.1 -0.344 0.129 0.476 1
H15 -57.8 -413.9 -186.8 -59.8 -410.1 -189.0 0.099 0.929 0.591 1
H16 40.4 -181.7 -200.5 39.9 -181.2 -198.6 -0.512 -0.294 0.361 0
H17 -168.6 -235.4 -330.8 -170.0 -234.5 -331.2 -0.043 1.320 1.482 0
H18 -261.8 -162.9 -199.7 -264.1 -161.6 -199.2 -2.178 0.169 1.302 3
H19 72.4 -22.6 227.0 71.8 -23.2 228.0 -0.002 -0.496 -0.039 0
H20 -90.2 12.5 168.4 -91.0 10.7 166.1 -0.156 -0.452 -0.255 1
H21 13.6 312.2 -27.5 10.4 312.5 -31.7 -0.214 0.370 -0.175 1
H22 14.7 152.3 -107.6 11.4 151.2 -102.8 -0.692 1.088 2.248 6
H23 -124.6 202.5 -3.7 -123.5 201.1 -1.4 0.177 0.000 0.072 0
H24 237.9 270.2 69.4 237.3 269.1 69.3 0.223 -0.343 0.438 0
H25 260.2 128.1 177.0 262.7 131.2 176.7 1.262 -0.318 1.126 1
H26 239.3 109.1 5.6 240.6 104.8 4.0 0.886 -1.645 -1.987 6
H27 -84.7 238.2 247.3 -88.3 240.1 247.7 -2.529 0.007 0.837 5
H28 48.7 344.7 215.1 48.7 346.5 214.3 0.006 0.136 0.365 0
H29 69.1 207.1 318.0 69.2 207.5 321.0 2.254 -1.570 4.444 6

Sum of the work: 96 zJ. Energy above the relaxed shape: 95 zJ